## Calculated conformers (isolated molecules, atoms numbered as in the SMILES, hydrogens last, ±0.4 kJ/mol)

### CC(=O)c1ccc(S(=O)(=O)[C@@H]2CN(C)C[C@@H](CN)[C@@H]2P(C)C)o1

{"conformer": "1", "shape": "C1-C2-C4-C5 -9°; C6-C7-S8-O9 4°; C7-S8-C11-C12 46°; C15-C16-C17-N18 -59°; C16-C17-N18-H40 -175°; S8 on C11 axial; C14 on N13 equatorial; C17 on C16 equatorial; P20 on C19 equatorial", "energy_above_the_lowest_kj_per_mol": 0.00}
{"conformer": "2", "shape": "C1-C2-C4-C5 -175°; C6-C7-S8-O9 148°; C7-S8-C11-C12 -32°; C15-C16-C17-N18 -58°; C16-C17-N18-H40 -55°; S8 on C11 axial; C14 on N13 equatorial; C17 on C16 equatorial; P20 on C19 equatorial", "energy_above_the_lowest_kj_per_mol": 5.71}
{"conformer": "3", "shape": "C1-C2-C4-C5 178°; C6-C7-S8-O9 -22°; C7-S8-C11-C12 72°; C15-C16-C17-N18 -154°; C16-C17-N18-H40 155°; S8 on C11 axial; C14 on N13 equatorial; C17 on C16 equatorial; P20 on C19 equatorial", "energy_above_the_lowest_kj_per_mol": 5.89}
{"conformer": "4", "shape": "C1-C2-C4-C5 -179°; C6-C7-S8-O9 15°; C7-S8-C11-C12 65°; C15-C16-C17-N18 -165°; C16-C17-N18-H40 75°; S8 on C11 equatorial; C14 on N13 axial; C17 on C16 axial; P20 on C19 axial", "energy_above_the_lowest_kj_per_mol": 15.61}
{"conformer": "5", "shape": "C1-C2-C4-C5 4°; C6-C7-S8-O9 -5°; C7-S8-C11-C12 -34°; C15-C16-C17-N18 -55°; C16-C17-N18-H40 78°; S8 on C11 axial; C14 on N13 equatorial; C17 on C16 equatorial; P20 on C19 equatorial", "energy_above_the_lowest_kj_per_mol": 18.77}

### CC(=O)c1ccc(S(C)(=O)=O)c(C=O)c1C

{"conformer": "1", "shape": "C1-C2-C4-C5 25°; C6-C7-S8-C9 103°; C7-C12-C13-O14 80°", "energy_above_the_lowest_kj_per_mol": 0.00}
{"conformer": "2", "shape": "C1-C2-C4-C5 -135°; C6-C7-S8-C9 102°; C7-C12-C13-O14 87°", "energy_above_the_lowest_kj_per_mol": 7.59}
{"conformer": "3", "shape": "C1-C2-C4-C5 -135°; C6-C7-S8-C9 -101°; C7-C12-C13-O14 -81°", "energy_above_the_lowest_kj_per_mol": 8.16}

### CC(=O)c1ccc(SC[Si](C)(C)C)c(NCc2cnno2)c1

{"conformer": "1", "shape": "C1-C2-C4-C5 1°; C6-C7-S8-C9 115°; C7-S8-C9-Si10 -51°; S8-C9-Si10-C11 77°; C7-C14-N15-C16 -179°", "energy_above_the_lowest_kj_per_mol": 0.00}
{"conformer": "2", "shape": "C1-C2-C4-C5 2°; C6-C7-S8-C9 -113°; C7-S8-C9-Si10 59°; S8-C9-Si10-C11 43°; C7-C14-N15-C16 162°", "energy_above_the_lowest_kj_per_mol": 1.52}
{"conformer": "3", "shape": "C1-C2-C4-C5 3°; C6-C7-S8-C9 15°; C7-S8-C9-Si10 171°; S8-C9-Si10-C11 -68°; C7-C14-N15-C16 165°", "energy_above_the_lowest_kj_per_mol": 3.16}
{"conformer": "4", "shape": "C1-C2-C4-C5 0°; C6-C7-S8-C9 116°; C7-S8-C9-Si10 -53°; S8-C9-Si10-C11 77°; C7-C14-N15-C16 -166°", "energy_above_the_lowest_kj_per_mol": 4.16}

### CC(=O)c1ccc(Sc2ncco2)cn1

{"conformer": "1", "shape": "C1-C2-C4-C5 -179°; C6-C7-S8-C9 111°; C7-S8-C9-N10 3°", "energy_above_the_lowest_kj_per_mol": 0.00}
{"conformer": "2", "shape": "C1-C2-C4-C5 -179°; C6-C7-S8-C9 -137°; C7-S8-C9-N10 -142°", "energy_above_the_lowest_kj_per_mol": 2.78}
{"conformer": "3", "shape": "C1-C2-C4-C5 -180°; C6-C7-S8-C9 91°; C7-S8-C9-N10 -162°", "energy_above_the_lowest_kj_per_mol": 3.97}
{"conformer": "4", "shape": "C1-C2-C4-C5 -10°; C6-C7-S8-C9 103°; C7-S8-C9-N10 -6°", "energy_above_the_lowest_kj_per_mol": 24.32}

### CC(=O)c1ccc([N+](=O)[O-])c(S)c1C(=O)N(C=O)COB(O)O

{"conformer": "1", "shape": "C1-C2-C4-C5 20°; C6-C7-N8-O9 -149°; C7-C11-S12-H29 154°; C11-C13-C14-O15 72°; C13-C14-N16-C17 -158°", "energy_above_the_lowest_kj_per_mol": 0.00}
{"conformer": "2", "shape": "C1-C2-C4-C5 -21°; C6-C7-N8-O9 142°; C7-C11-S12-H29 21°; C11-C13-C14-O15 93°; C13-C14-N16-C17 -2°", "energy_above_the_lowest_kj_per_mol": 5.34}
{"conformer": "3", "shape": "C1-C2-C4-C5 -26°; C6-C7-N8-O9 -39°; C7-C11-S12-H29 35°; C11-C13-C14-O15 92°; C13-C14-N16-C17 164°", "energy_above_the_lowest_kj_per_mol": 13.38}
{"conformer": "4", "shape": "C1-C2-C4-C5 -7°; C6-C7-N8-O9 -36°; C7-C11-S12-H29 25°; C11-C13-C14-O15 87°; C13-C14-N16-C17 -6°", "energy_above_the_lowest_kj_per_mol": 21.10}

### CC(=O)c1ccc([Si](C)(C)C)c(C(=O)O)c1

{"conformer": "1", "shape": "C1-C2-C4-C5 -179°; C6-C7-Si8-C9 -115°; C7-C12-C13-O14 0°; C12-C13-O15-H31 180°", "energy_above_the_lowest_kj_per_mol": 0.00}
{"conformer": "2", "shape": "C1-C2-C4-C5 -1°; C6-C7-Si8-C9 115°; C7-C12-C13-O14 0°; C12-C13-O15-H31 180°", "energy_above_the_lowest_kj_per_mol": 1.36}
{"conformer": "3", "shape": "C1-C2-C4-C5 -177°; C6-C7-Si8-C9 127°; C7-C12-C13-O14 158°; C12-C13-O15-H31 180°", "energy_above_the_lowest_kj_per_mol": 10.20}
{"conformer": "4", "shape": "C1-C2-C4-C5 1°; C6-C7-Si8-C9 13°; C7-C12-C13-O14 152°; C12-C13-O15-H31 -180°", "energy_above_the_lowest_kj_per_mol": 14.13}